Conformers (computed, isolated molecules, atoms numbered as in the SMILES, hydrogens last, machine-learned potential, ±0.4 kJ/mol)

CO[C@@]1(N(C)C)CNCS[C@@]1(C)O:

conformer	shape	ΔE (kJ/mol)
1	C1-O2-C3-N4 -56°; O2-C3-N4-C5 158°; S10-C11-O13-H31 69°; O2 on C3 axial; N4 on C3 equatorial; C12 on C11 axial; O13 on C11 equatorial; hydrogen bond O13-H···O2 2.12 Å	0.00
2	C1-O2-C3-N4 -59°; O2-C3-N4-C5 -56°; S10-C11-O13-H31 165°; O2 on C3 equatorial; N4 on C3 axial; C12 on C11 equatorial; O13 on C11 axial; hydrogen bond O13-H···O2 2.05 Å	11.87
3	C1-O2-C3-N4 -66°; O2-C3-N4-C5 159°; S10-C11-O13-H31 71°; O2 on C3 axial; N4 on C3 equatorial; C12 on C11 axial; O13 on C11 equatorial; hydrogen bond O13-H···O2 2.06 Å	17.25
4	C1-O2-C3-N4 -142°; O2-C3-N4-C5 47°; S10-C11-O13-H31 -58°; O2 on C3 equatorial; N4 on C3 axial; C12 on C11 equatorial; O13 on C11 axial	17.36
5	C1-O2-C3-N4 74°; O2-C3-N4-C5 26°; S10-C11-O13-H31 161°; O2 on C3 axial; N4 on C3 equatorial; C12 on C11 axial; O13 on C11 equatorial; hydrogen bond O13-H···N4 2.23 Å	27.33

CO[C@@]1(N(N)C#Cn2cccc2)CC[C@@H](OC(F)(F)F)O[C@@H]1Br:

conformer	shape	ΔE (kJ/mol)
1	C1-O2-C3-N4 -65°; O2-C3-N4-N5 149°; C3-N4-N5-H27 -143°; C14-C15-O16-C17 -145°; C15-O16-C17-F18 67°; O2 on C3 axial; N4 on C3 equatorial; O16 on C15 equatorial; Br23 on C22 axial	0.00
2	C1-O2-C3-N4 79°; O2-C3-N4-N5 -77°; C3-N4-N5-H27 -131°; C14-C15-O16-C17 -148°; C15-O16-C17-F18 -56°; O2 on C3 axial; N4 on C3 equatorial; O16 on C15 equatorial; Br23 on C22 axial	1.75
3	C1-O2-C3-N4 67°; O2-C3-N4-N5 54°; C3-N4-N5-H27 80°; C14-C15-O16-C17 -146°; C15-O16-C17-F18 64°; O2 on C3 axial; N4 on C3 equatorial; O16 on C15 equatorial; Br23 on C22 axial	7.94
4	C1-O2-C3-N4 72°; O2-C3-N4-N5 63°; C3-N4-N5-H27 -98°; C14-C15-O16-C17 44°; C15-O16-C17-F18 44°; O2 on C3 axial; N4 on C3 equatorial; O16 on C15 equatorial; Br23 on C22 axial	13.71
5	C1-O2-C3-N4 -60°; O2-C3-N4-N5 -31°; C3-N4-N5-H27 148°; C14-C15-O16-C17 -154°; C15-O16-C17-F18 -58°	30.48